## Conformers (calculated, gas phase, atoms numbered as in the SMILES, hydrogens last, ±0.4 kJ/mol)

### C[C@H](N)CC(=O)N[C@@H]1CC[C@H]2C[C@H](O)CC[C@@H]21

| conformer | shape | relative energy (kJ/mol) |
| --- | --- | --- |
| 1 | C1-C2-N3-H22 50°; C1-C2-C4-C5 51°; C2-C4-C5-O6 -133°; C4-C5-N7-C8 -175°; C5-N7-C8-C9 -79°; C10 on C11 equatorial; O14 on C13 axial; C8 on C17 equatorial; hydrogen bond N7-H···N3 2.04 Å | 0.0 |
| 2 | C1-C2-N3-H22 -31°; C1-C2-C4-C5 67°; C2-C4-C5-O6 -103°; C4-C5-N7-C8 -176°; C5-N7-C8-C9 -157°; C10 on C11 equatorial; O14 on C13 axial; C8 on C17 equatorial | 0.6 |
| 3 | C1-C2-N3-H22 169°; C1-C2-C4-C5 -179°; C2-C4-C5-O6 18°; C4-C5-N7-C8 -175°; C5-N7-C8-C9 -154°; C10 on C11 equatorial; O14 on C13 axial; C8 on C17 equatorial | 2.4 |
| 4 | C1-C2-N3-H22 178°; C1-C2-C4-C5 -176°; C2-C4-C5-O6 10°; C4-C5-N7-C8 -172°; C5-N7-C8-C9 -157°; C10 on C11 equatorial; O14 on C13 axial; C8 on C17 equatorial | 6.9 |
| 5 | C1-C2-N3-H22 62°; C1-C2-C4-C5 -163°; C2-C4-C5-O6 137°; C4-C5-N7-C8 177°; C5-N7-C8-C9 55°; C10 on C11 equatorial; O14 on C13 axial; C8 on C17 equatorial; hydrogen bond N7-H···N3 2.02 Å | 8.0 |

### O=[N+]([O-])[C@]12CCCCC[C@H]1NCCC2

| conformer | shape | relative energy (kJ/mol) |
| --- | --- | --- |
| 1 | O1-N2-C4-C5 111°; N2 on C4 axial; C5 on C4 equatorial; C9 on C10 axial | 0.0 |
| 2 | O1-N2-C4-C5 77°; N2 on C4 axial; C5 on C4 equatorial; C9 on C10 axial | 3.2 |
| 3 | O1-N2-C4-C5 -62° | 15.6 |
| 4 | O1-N2-C4-C5 -95°; N2 on C4 axial; C5 on C4 equatorial; C9 on C10 axial | 17.6 |
| 5 | O1-N2-C4-C5 94° | 17.7 |